## Bonds broken and formed (calculated, isolated molecules, 298.15 K, bond dissociation enthalpies in kJ/mol, ±2 kJ/mol)

CC(C)CC(=O)NCBr + Cl -> CCl + CCCC(=O)NCBr; broken C-C in CC(C)CC(=O)NCBr 374.1, Cl-H in Cl 431.1; formed C-Cl in CCl 349.7, C-H in CCCC(=O)NCBr 413.8; ΔH 805.2 - 763.5 = 41.7 kJ/mol